Distorted molecules: calculated positions (Å) and forces (eV/Å, ±0.009); atoms in the order of the SMILES, hydrogens last

# C=CCCCOC(F)(F)F

Energy above the relaxed shape: 0.217 eV

| atom | x (Å) | y (Å) | z (Å) | Fx (eV/Å) | Fy (eV/Å) | Fz (eV/Å) |
| --- | --- | --- | --- | --- | --- | --- |
| C1 | 0.424 | 2.426 | 0.652 | -1.649 | -0.553 | 0.948 |
| C2 | -0.277 | 1.495 | 1.358 | 0.717 | 1.586 | -0.287 |
| C3 | 0.229 | 0.105 | 1.641 | -0.527 | 0.960 | 0.458 |
| C4 | -0.684 | -0.921 | 1.022 | -0.320 | -1.500 | -0.002 |
| C5 | -0.713 | -0.870 | -0.485 | -0.693 | 1.123 | -0.943 |
| O6 | 0.584 | -1.175 | -0.995 | 1.118 | -0.238 | 1.179 |
| C7 | 0.791 | -1.087 | -2.290 | -1.747 | 0.037 | -0.450 |
| F8 | 2.029 | -1.388 | -2.584 | 0.096 | 0.000 | -0.059 |
| F9 | -0.049 | -1.942 | -2.953 | 0.713 | 0.515 | -0.065 |
| F10 | 0.504 | 0.151 | -2.745 | 0.325 | -0.380 | -0.258 |
| H11 | 1.356 | 2.188 | 0.220 | 0.944 | -0.293 | -0.402 |
| H12 | 0.059 | 3.439 | 0.484 | -0.034 | -0.370 | 0.137 |
| H13 | -1.229 | 1.825 | 1.804 | 0.382 | -0.430 | -0.230 |
| H14 | 1.240 | 0.021 | 1.282 | 0.375 | -0.169 | -0.331 |
| H15 | 0.285 | -0.034 | 2.727 | -0.148 | -0.078 | -0.151 |
| H16 | -0.351 | -1.953 | 1.322 | -0.483 | 0.876 | -0.178 |
| H17 | -1.745 | -0.774 | 1.341 | 0.809 | -0.161 | -0.015 |
| H18 | -1.405 | -1.594 | -0.919 | -0.095 | 0.059 | 0.228 |
| H19 | -0.996 | 0.159 | -0.849 | 0.220 | -0.986 | 0.420 |

# C#CCCN(C)C=O

Energy above the relaxed shape: 7.719 eV

| atom | x (Å) | y (Å) | z (Å) | Fx (eV/Å) | Fy (eV/Å) | Fz (eV/Å) |
| --- | --- | --- | --- | --- | --- | --- |
| C1 | -0.613 | -0.954 | -2.710 | 1.065 | 6.154 | 5.237 |
| C2 | -0.484 | 0.104 | -1.816 | -1.394 | -13.789 | -11.647 |
| C3 | -0.539 | 1.169 | -1.078 | -2.690 | 5.727 | 6.807 |
| C4 | 0.616 | 0.975 | 0.060 | -25.324 | 6.115 | 15.873 |
| N5 | 0.273 | -0.033 | 1.111 | 6.719 | 0.545 | -8.053 |
| C6 | 1.020 | -1.134 | 0.771 | 3.239 | -5.354 | 2.804 |
| C7 | -0.628 | -0.042 | 1.930 | -8.541 | 7.808 | 2.620 |
| O8 | -1.445 | 0.997 | 2.021 | 2.403 | -3.175 | 0.114 |
| H9 | -0.527 | -1.839 | -3.416 | -0.070 | 1.724 | 1.495 |
| H10 | -0.462 | 2.135 | -1.605 | 0.585 | -0.377 | 0.189 |
| H11 | -1.683 | 1.362 | -0.491 | 3.189 | -0.902 | -1.333 |
| H12 | 0.351 | 2.053 | 0.757 | 1.506 | -2.787 | -2.148 |
| H13 | 1.280 | 0.982 | -0.384 | 20.949 | -0.947 | -11.854 |
| H14 | 0.975 | -1.559 | -0.212 | -0.972 | 0.277 | -0.721 |
| H15 | 2.131 | -0.977 | 0.886 | -0.951 | 0.225 | 0.200 |
| H16 | 0.794 | -2.028 | 1.515 | 0.368 | 1.661 | -1.432 |
| H17 | -0.825 | -0.828 | 2.530 | -0.082 | -2.905 | 1.852 |

# O=[N+]([O-])COCOCO

Energy above the relaxed shape: 6.626 eV

| atom | x (Å) | y (Å) | z (Å) | Fx (eV/Å) | Fy (eV/Å) | Fz (eV/Å) |
| --- | --- | --- | --- | --- | --- | --- |
| O1 | -1.823 | -0.916 | 2.006 | -12.536 | 4.589 | 19.477 |
| N2 | -1.140 | -1.156 | 1.263 | 7.360 | -2.873 | -19.730 |
| O3 | -1.625 | -1.280 | 0.097 | 1.257 | -1.293 | -1.904 |
| C4 | 0.277 | -1.112 | 1.284 | 1.737 | 2.225 | 5.695 |
| O5 | 0.915 | -0.820 | 0.193 | 0.915 | -4.549 | -1.252 |
| C6 | 1.285 | 0.447 | -0.095 | -8.628 | 4.731 | 18.041 |
| O7 | 0.158 | 1.151 | -0.184 | -0.598 | 3.156 | -0.775 |
| C8 | -0.393 | 1.338 | -1.528 | 0.865 | 0.899 | 1.834 |
| O9 | -0.514 | 0.170 | -2.093 | 3.462 | 1.369 | -6.634 |
| H10 | 0.388 | -0.151 | 2.012 | 0.205 | -2.461 | -0.711 |
| H11 | 0.475 | -2.090 | 1.774 | 0.913 | 0.638 | -0.359 |
| H12 | 1.761 | 0.266 | -0.741 | 11.665 | -2.571 | -16.830 |
| H13 | 1.995 | 0.879 | 0.811 | -1.738 | -0.794 | -1.931 |
| H14 | -1.389 | 1.561 | -1.243 | -0.764 | 2.183 | -0.008 |
| H15 | 0.285 | 2.056 | -2.196 | -1.776 | -1.417 | 1.565 |
| H16 | -0.829 | -0.554 | -1.707 | -2.342 | -3.833 | 3.523 |

# CC#C[C@@H]1CC[C@@H](CO)CC1

Energy above the relaxed shape: 0.590 eV

| atom | x (Å) | y (Å) | z (Å) | Fx (eV/Å) | Fy (eV/Å) | Fz (eV/Å) |
| --- | --- | --- | --- | --- | --- | --- |
| C1 | -3.321 | 2.472 | -2.837 | -0.410 | -1.816 | 1.507 |
| C2 | -2.219 | 1.732 | -2.188 | 1.471 | -0.506 | 0.841 |
| C3 | -1.278 | 1.170 | -1.627 | -1.707 | 0.808 | -0.908 |
| C4 | -0.202 | 0.459 | -0.917 | 0.525 | 1.802 | -0.558 |
| C5 | -0.531 | -0.975 | -0.697 | -0.757 | -0.908 | -0.638 |
| C6 | 0.594 | -1.706 | -0.029 | -0.115 | -0.362 | 1.542 |
| C7 | 0.937 | -1.031 | 1.307 | -0.861 | -0.027 | 1.225 |
| C8 | 2.063 | -1.791 | 2.028 | -1.555 | 0.905 | 0.039 |
| O9 | 2.292 | -1.186 | 3.279 | -2.203 | 1.547 | -0.984 |
| C10 | 1.296 | 0.460 | 1.085 | -3.941 | -0.940 | 2.460 |
| C11 | 0.133 | 1.193 | 0.417 | 0.875 | -1.130 | -1.318 |
| H12 | -3.062 | 2.789 | -3.796 | 0.470 | 0.610 | -1.500 |
| H13 | -3.648 | 3.295 | -2.233 | -0.007 | 0.509 | 0.260 |
| H14 | -4.177 | 1.786 | -2.922 | 0.188 | 0.260 | -0.084 |
| H15 | 0.687 | 0.502 | -1.591 | -0.334 | 0.039 | 0.535 |
| H16 | -1.477 | -1.051 | -0.154 | 0.179 | -0.054 | 0.272 |
| H17 | -0.734 | -1.436 | -1.664 | -0.044 | -0.018 | -0.127 |
| H18 | 1.483 | -1.703 | -0.646 | 0.241 | -0.066 | -0.358 |
| H19 | 0.314 | -2.753 | 0.184 | 0.134 | 0.310 | -0.289 |
| H20 | 0.014 | -1.089 | 2.001 | 1.228 | 0.134 | -1.039 |
| H21 | 1.771 | -2.820 | 2.138 | -0.073 | -0.602 | 0.052 |
| H22 | 2.917 | -1.713 | 1.421 | 1.422 | -0.116 | -0.870 |
| H23 | 2.970 | -1.613 | 3.709 | 2.182 | -1.406 | 1.341 |
| H24 | 1.475 | 0.916 | 2.044 | 0.306 | 0.123 | 0.383 |
| H25 | 2.131 | 0.485 | 0.538 | 3.272 | 0.389 | -2.279 |
| H26 | -0.758 | 1.181 | 1.009 | -0.455 | 0.033 | 0.595 |
| H27 | 0.412 | 2.211 | 0.209 | -0.028 | 0.480 | -0.099 |

# Brc1cccc(/C=C/c2ccncc2)c1

Energy above the relaxed shape: 11.894 eV

| atom | x (Å) | y (Å) | z (Å) | Fx (eV/Å) | Fy (eV/Å) | Fz (eV/Å) |
| --- | --- | --- | --- | --- | --- | --- |
| Br1 | -0.877 | 2.697 | 4.401 | 0.997 | 1.092 | 0.211 |
| C2 | -1.231 | 1.128 | 3.515 | 4.347 | 3.346 | -6.116 |
| C3 | -2.165 | 0.443 | 3.926 | -2.336 | -7.743 | -3.654 |
| C4 | -2.404 | -0.901 | 3.101 | -4.785 | 7.126 | 14.704 |
| C5 | -1.969 | -1.058 | 2.034 | 6.272 | -1.989 | -14.557 |
| C6 | -0.968 | -0.069 | 1.363 | -5.985 | -17.004 | -10.177 |
| C7 | -0.452 | -0.316 | 0.018 | 3.356 | 1.390 | -0.790 |
| C8 | 0.575 | 0.581 | -0.530 | -8.349 | -14.297 | -5.797 |
| C9 | 1.059 | 0.123 | -1.858 | 4.235 | 6.302 | 1.024 |
| C10 | 2.122 | 1.189 | -2.399 | -6.594 | -14.597 | -6.549 |
| C11 | 2.687 | 0.530 | -3.566 | 2.664 | 9.132 | -1.594 |
| N12 | 2.301 | -0.372 | -4.398 | -0.944 | -1.034 | 0.881 |
| C13 | 1.361 | -1.125 | -3.821 | 2.229 | -2.869 | -5.224 |
| C14 | 0.875 | -0.997 | -2.623 | -4.832 | -1.975 | 4.820 |
| C15 | -0.748 | 0.834 | 2.010 | 8.194 | 20.717 | 15.228 |
| H16 | -2.468 | 0.362 | 4.833 | -2.509 | 0.252 | 5.595 |
| H17 | -3.164 | -1.313 | 3.639 | -1.717 | -2.416 | 0.683 |
| H18 | -2.296 | -1.931 | 1.519 | 0.245 | -0.524 | -1.009 |
| H19 | -0.634 | -1.347 | -0.427 | 0.008 | 1.835 | 0.320 |
| H20 | 0.931 | 1.270 | -0.079 | 4.222 | 8.844 | 5.289 |
| H21 | 2.514 | 1.828 | -1.886 | 4.164 | 7.451 | 5.480 |
| H22 | 3.298 | 1.340 | -4.259 | -0.275 | -1.847 | 2.234 |
| H23 | 1.291 | -1.972 | -4.504 | -1.331 | -0.397 | 0.796 |
| H24 | 0.113 | -1.813 | -2.196 | 1.809 | 1.765 | -1.202 |
| H25 | 0.235 | 1.720 | 1.915 | -3.083 | -2.559 | -0.599 |

# C=C/C=C(/C(N)=O)C(=O)OC(F)(F)F

Energy above the relaxed shape: 1.578 eV

| atom | x (Å) | y (Å) | z (Å) | Fx (eV/Å) | Fy (eV/Å) | Fz (eV/Å) |
| --- | --- | --- | --- | --- | --- | --- |
| C1 | 0.854 | 2.267 | -2.358 | -0.005 | 0.009 | 0.006 |
| C2 | 0.667 | 1.189 | -1.582 | -0.001 | -0.016 | 0.000 |
| C3 | -0.064 | 1.323 | -0.341 | -0.019 | 0.054 | -0.003 |
| C4 | -0.380 | 0.430 | 0.626 | 0.039 | -0.049 | -0.070 |
| C5 | -1.124 | 1.018 | 1.810 | -0.034 | 0.025 | 0.075 |
| N6 | -1.345 | 0.210 | 2.865 | 0.017 | 0.011 | -0.013 |
| O7 | -1.507 | 2.175 | 1.778 | 0.022 | -0.032 | -0.026 |
| C8 | -0.030 | -1.000 | 0.614 | -0.182 | 0.097 | 0.614 |
| O9 | 0.003 | -1.740 | 1.558 | 0.050 | 0.071 | -0.210 |
| O10 | 0.254 | -1.450 | -0.661 | -0.321 | -1.488 | -0.186 |
| C11 | 0.633 | -2.760 | -0.814 | -1.253 | -1.067 | 0.370 |
| F12 | 0.869 | -2.925 | -2.104 | -0.835 | -0.521 | 1.160 |
| F13 | 1.737 | -3.040 | -0.145 | -1.375 | -0.451 | -0.160 |
| F14 | -0.603 | -3.851 | -0.339 | 3.891 | 3.398 | -1.542 |
| H15 | 1.397 | 2.201 | -3.288 | 0.003 | -0.004 | -0.007 |
| H16 | 0.461 | 3.234 | -2.074 | 0.004 | -0.013 | -0.001 |
| H17 | 1.061 | 0.233 | -1.884 | 0.010 | 0.008 | -0.011 |
| H18 | -0.409 | 2.328 | -0.114 | 0.005 | -0.022 | 0.000 |
| H19 | -0.948 | -0.710 | 2.908 | -0.016 | -0.006 | 0.013 |
| H20 | -1.809 | 0.616 | 3.657 | 0.000 | -0.005 | -0.010 |

# C=C(C)[C@H]1C(=O)NC(=O)[C@H]1[SiH3]

Energy above the relaxed shape: 0.395 eV

| atom | x (Å) | y (Å) | z (Å) | Fx (eV/Å) | Fy (eV/Å) | Fz (eV/Å) |
| --- | --- | --- | --- | --- | --- | --- |
| C1 | -0.420 | 2.088 | -0.630 | -0.081 | 0.067 | 0.364 |
| C2 | 0.193 | 0.960 | -0.984 | -0.437 | -0.145 | -0.656 |
| C3 | 0.150 | 0.475 | -2.426 | 0.422 | -0.516 | 1.173 |
| C4 | 0.906 | 0.047 | -0.022 | -1.645 | -0.652 | 0.220 |
| C5 | 1.292 | 0.634 | 1.318 | 1.299 | 3.119 | -0.830 |
| O6 | 1.773 | 1.773 | 1.455 | -0.881 | -2.232 | 0.156 |
| N7 | 1.103 | -0.283 | 2.282 | -1.355 | -1.374 | -2.426 |
| C8 | 0.457 | -1.473 | 1.812 | 0.966 | 2.083 | -0.800 |
| O9 | 0.278 | -2.408 | 2.500 | -0.497 | -1.984 | 1.321 |
| C10 | 0.081 | -1.273 | 0.358 | 0.120 | 3.067 | 1.398 |
| Si11 | -1.794 | -1.075 | 0.304 | -0.320 | -0.373 | 0.472 |
| H12 | -0.403 | 2.446 | 0.389 | 0.094 | 0.054 | -0.006 |
| H13 | -0.960 | 2.691 | -1.347 | 0.026 | -0.089 | -0.089 |
| H14 | -0.237 | -0.547 | -2.514 | 0.054 | 0.199 | 0.059 |
| H15 | -0.407 | 1.120 | -3.055 | -0.757 | 0.611 | -0.408 |
| H16 | 1.152 | 0.486 | -2.808 | 0.692 | -0.219 | -0.281 |
| H17 | 1.804 | -0.282 | -0.487 | 0.979 | -0.259 | -0.366 |
| H18 | 1.387 | -0.148 | 3.191 | 0.599 | 0.220 | 2.298 |
| H19 | 0.354 | -2.087 | -0.211 | 0.634 | -1.885 | -1.130 |
| H20 | -2.204 | 0.027 | 1.208 | 0.066 | -0.156 | -0.088 |
| H21 | -2.273 | -0.828 | -1.049 | -0.046 | 0.083 | -0.300 |
| H22 | -2.339 | -2.384 | 0.780 | 0.068 | 0.383 | -0.082 |

# CC(=O)OCC(=O)/C=C(\O)P(C)C

Energy above the relaxed shape: 5.282 eV

| atom | x (Å) | y (Å) | z (Å) | Fx (eV/Å) | Fy (eV/Å) | Fz (eV/Å) |
| --- | --- | --- | --- | --- | --- | --- |
| C1 | -1.272 | -2.445 | -4.112 | 2.248 | -0.965 | -3.564 |
| C2 | -1.428 | -2.055 | -2.690 | 0.513 | -3.795 | -4.807 |
| O3 | -1.253 | -2.830 | -1.822 | 0.398 | -0.293 | 2.997 |
| O4 | -1.989 | -0.922 | -2.765 | -1.300 | 4.472 | 4.066 |
| C5 | -2.139 | -0.397 | -1.445 | 0.099 | 5.903 | 1.966 |
| C6 | -0.730 | 0.110 | -0.670 | 3.515 | -3.264 | -9.025 |
| O7 | 0.371 | -0.155 | -1.546 | -5.055 | 1.663 | 4.975 |
| C8 | -0.713 | 0.629 | 0.625 | 5.440 | -0.994 | -1.934 |
| C9 | 0.460 | 0.764 | 1.311 | 2.379 | 0.940 | -4.575 |
| O10 | 1.787 | 0.791 | 0.430 | -2.546 | 1.138 | 6.417 |
| P11 | 0.506 | 1.379 | 2.960 | 2.100 | 1.572 | -0.347 |
| C12 | 1.831 | 0.272 | 3.528 | -1.681 | -2.847 | 1.622 |
| C13 | 1.717 | 2.866 | 2.520 | -4.134 | 1.633 | 2.220 |
| H14 | -0.362 | -1.920 | -4.631 | -1.778 | -0.410 | 1.069 |
| H15 | -0.978 | -3.502 | -4.246 | -0.371 | 0.379 | 0.505 |
| H16 | -2.172 | -2.287 | -4.773 | 0.882 | 0.181 | 1.005 |
| H17 | -2.783 | 0.722 | -1.520 | 1.610 | -3.529 | 0.029 |
| H18 | -2.563 | -1.014 | -0.664 | -0.645 | -0.613 | -0.610 |
| H19 | -1.603 | 0.633 | 0.998 | -5.000 | 0.434 | 3.095 |
| H20 | 1.551 | 0.397 | -0.364 | -1.290 | -1.486 | -3.119 |
| H21 | 2.076 | 0.717 | 4.517 | 0.136 | -0.942 | -0.350 |
| H22 | 2.715 | 0.010 | 2.963 | 0.093 | 0.764 | -0.490 |
| H23 | 1.276 | -0.824 | 3.621 | 1.341 | 2.686 | 0.395 |
| H24 | 2.489 | 2.520 | 1.973 | 2.461 | -1.127 | -1.699 |
| H25 | 2.013 | 3.261 | 3.501 | 0.207 | -0.224 | -0.210 |
| H26 | 1.204 | 3.742 | 2.016 | 0.374 | -1.276 | 0.369 |